# Geometry and vibrations (calculated, isolated molecules, Å, at the energy minimum)

## c1cc(C[C@@H]2CC[C@@H]3CC[C@H]32)c2cc3nc[nH]c3cc2c1, C19H20N2

Harmonic vibrations (cm^-1): 22, 38, 45, 90, 105, 117, 181, 209, 243, 253, 280, 301, 319, 358, 386, 407, 419, 421, 460, 466, 496, 546, 560, 574, 594, 629, 639, 656, 724, 754, 760, 767, 771, 793, 804, 828, 834, 858, 873, 885, 892, 901, 909, 911, 920, 937, 943, 973, 980, 983, 1017, 1029, 1055, 1078, 1091, 1095, 1102, 1137, 1147, 1158, 1175, 1179, 1192, 1202, 1219, 1225, 1245, 1247, 1251, 1257, 1271, 1279, 1286, 1296, 1303, 1315, 1321, 1338, 1359, 1372, 1400, 1410, 1413, 1424, 1443, 1472, 1486, 1489, 1499, 1504, 1506, 1511, 1547, 1553, 1634, 1658, 1690, 2972, 3001, 3026, 3044, 3045, 3055, 3062, 3064, 3072, 3091, 3111, 3123, 3134, 3168, 3175, 3183, 3198, 3216, 3246, 3686
Zero-point energy: 219.2 kcal/mol
Entropy at 298.15 K (vibrations below 60 cm^-1 counted as 60): 535.9 J/(mol K)
Rotational constants (GHz): 0.528, 0.196, 0.167

41
c1cc(C[C@@H]2CC[C@@H]3CC[C@H]32)c2cc3nc[nH]c3cc2c1 C19H20N2
H 0.14 -6.40 -0.59
C -0.42 -1.95 -0.98
H 3.21 -2.77 -2.26
H -3.34 1.87 0.41
C -1.39 0.88 0.61
C 2.58 -0.17 -2.37
H -1.17 -0.12 1.00
H 0.28 3.83 2.74
H 0.68 2.67 4.03
H -0.97 1.06 3.12
C 0.05 -3.24 -0.99
H 3.57 -0.42 -2.72
H 0.50 2.46 -1.94
N 1.48 -4.90 -1.30
C 1.36 -3.53 -1.45
H 1.77 2.35 1.31
H -2.59 3.40 2.04
H 2.77 1.91 -2.74
H 1.26 0.94 2.27
C -0.02 0.46 -1.46
H -2.14 0.17 -1.29
C 0.42 -0.91 -1.44
C -2.76 1.38 1.19
C 1.74 -1.22 -1.91
H -1.42 -1.75 -0.63
H -1.62 1.84 -1.29
C -0.45 1.88 1.25
C -1.37 0.84 -0.92
C 0.29 -5.35 -0.79
N -0.59 -4.41 -0.58
H -3.15 2.21 3.22
H -0.58 2.84 0.73
C 0.96 1.91 1.89
C 2.21 -2.55 -1.91
C -1.02 2.05 2.64
C 0.30 2.77 3.02
H 2.28 -5.46 -1.54
H -3.35 0.53 1.54
C -2.47 2.37 2.38
C 0.83 1.43 -1.92
C 2.13 1.12 -2.38

## NS(=O)(=O)[C@@]1(F)C[C@@H]2CC[C@@H](Oc3ccccn3)C[C@H]2C1, C14H19FN2O3S

Harmonic vibrations (cm^-1): 23, 31, 46, 51, 68, 110, 158, 176, 184, 201, 222, 245, 260, 296, 298, 333, 336, 353, 359, 418, 431, 450, 454, 485, 502, 512, 529, 536, 552, 559, 617, 631, 640, 656, 746, 749, 794, 798, 839, 852, 864, 880, 885, 895, 938, 946, 980, 991, 1002, 1005, 1006, 1043, 1055, 1064, 1071, 1082, 1084, 1108, 1113, 1124, 1140, 1152, 1160, 1183, 1186, 1208, 1218, 1256, 1270, 1280, 1287, 1292, 1310, 1316, 1325, 1339, 1341, 1346, 1353, 1377, 1397, 1408, 1414, 1415, 1423, 1471, 1473, 1481, 1492, 1497, 1507, 1510, 1592, 1620, 1649, 2990, 3009, 3022, 3030, 3038, 3054, 3059, 3062, 3079, 3097, 3102, 3116, 3135, 3179, 3194, 3216, 3222, 3540, 3660
Zero-point energy: 206.0 kcal/mol
Entropy at 298.15 K (vibrations below 60 cm^-1 counted as 60): 580.6 J/(mol K)
Rotational constants (GHz): 0.770, 0.113, 0.107

40
NS(=O)(=O)[C@@]1(F)C[C@@H]2CC[C@@H](Oc3ccccn3)C[C@H]2C1 C14H19FN2O3S
H 2.05 -1.17 -1.72
H -2.52 -1.87 1.26
H -1.29 -0.03 2.36
H -1.21 -2.92 -1.38
H -0.32 -0.50 -1.42
C -0.12 4.73 -1.02
C -0.93 1.14 0.61
H 1.51 -5.67 -2.14
C -0.50 3.48 0.84
H 0.30 6.82 -0.77
C -1.78 0.16 1.40
H -0.69 -3.89 0.00
C -0.58 -1.72 0.31
C -0.33 4.58 1.69
C -0.50 -2.98 -0.55
H 0.99 1.31 -0.32
H 0.10 6.67 1.73
N 1.44 -5.61 -1.13
S 2.01 -4.21 -0.54
O 3.29 -3.99 -1.12
H -0.43 4.45 2.76
H -0.03 -1.91 1.24
O -0.80 2.31 1.44
C 1.48 -1.53 -0.86
C 0.44 0.58 0.26
H -2.75 0.61 1.61
H 0.99 0.39 1.19
C 0.24 -0.71 -0.50
N -0.40 3.54 -0.47
F 0.84 -3.13 -2.54
C 0.91 -2.92 -1.17
C -1.95 -1.16 0.65
H -0.04 4.75 -2.09
O 1.81 -4.24 0.88
H -1.45 1.43 -0.31
H 0.55 -5.89 -0.76
C 0.07 5.88 -0.28
C -0.04 5.80 1.11
H -2.51 -1.00 -0.27
H 2.15 -1.59 -0.00

## O=C(CCO)c1cccc(O)c1, C9H10O3

Harmonic vibrations (cm^-1): 37, 58, 127, 152, 181, 233, 267, 283, 368, 415, 420, 444, 493, 516, 525, 548, 619, 670, 696, 742, 799, 872, 889, 905, 923, 963, 994, 1015, 1050, 1069, 1101, 1107, 1179, 1187, 1204, 1221, 1259, 1309, 1349, 1358, 1397, 1403, 1433, 1450, 1490, 1511, 1539, 1649, 1653, 1728, 3032, 3037, 3084, 3109, 3184, 3194, 3211, 3218, 3808, 3838
Zero-point energy: 110.8 kcal/mol
Entropy at 298.15 K (vibrations below 60 cm^-1 counted as 60): 432.2 J/(mol K)
Rotational constants (GHz): 2.358, 0.465, 0.399

22
O=C(CCO)c1cccc(O)c1 C9H10O3
C 1.55 -1.44 0.07
O 0.27 -0.89 -1.85
C -0.94 1.52 2.07
H -2.59 2.90 1.88
H 0.65 0.09 1.97
H -1.54 0.71 -1.65
C -1.39 0.94 -0.61
H 2.28 -0.72 0.45
H -3.24 2.25 -1.49
H 3.00 -2.99 -0.25
C -2.18 1.87 0.05
C 0.46 -0.70 -0.66
C 2.25 -2.45 -0.82
H 2.25 -1.45 -2.45
O 2.94 -1.83 -1.89
C -0.14 0.58 1.43
H 1.52 -3.18 -1.20
C -1.96 2.17 1.39
H -0.77 1.75 3.11
O -3.19 2.54 -0.57
C -0.36 0.29 0.09
H 1.12 -1.94 0.94

## CC(C)(C)c1cc(N)nc(CO)c1, C10H16N2O

Harmonic vibrations (cm^-1): 26, 40, 106, 158, 190, 212, 222, 230, 269, 286, 316, 317, 332, 367, 388, 406, 422, 458, 521, 528, 533, 587, 596, 670, 680, 759, 807, 857, 867, 923, 948, 957, 963, 1010, 1025, 1038, 1054, 1055, 1101, 1127, 1154, 1236, 1247, 1249, 1265, 1282, 1292, 1336, 1390, 1401, 1405, 1431, 1454, 1487, 1488, 1491, 1494, 1504, 1512, 1513, 1519, 1529, 1615, 1647, 1666, 3003, 3030, 3031, 3035, 3054, 3107, 3107, 3111, 3113, 3118, 3121, 3188, 3207, 3585, 3695, 3702
Zero-point energy: 157.5 kcal/mol
Entropy at 298.15 K (vibrations below 60 cm^-1 counted as 60): 473.6 J/(mol K)
Rotational constants (GHz): 1.242, 0.520, 0.400

29
CC(C)(C)c1cc(N)nc(CO)c1 C10H16N2O
H 0.08 -2.31 1.59
H 0.60 2.66 2.73
H -2.02 1.92 -2.81
C -0.46 1.65 1.19
O -1.25 3.53 2.50
H 1.09 -1.45 -2.52
C -0.43 2.38 2.51
C 2.18 -1.54 -0.01
H -0.77 1.71 3.30
C -0.02 -2.60 0.54
N -1.05 2.31 0.18
H -1.08 -2.65 0.30
H 2.71 -0.85 -0.65
H -1.48 3.66 1.57
C 0.11 0.40 1.04
H -2.24 3.20 -1.73
C 0.70 -1.61 -0.38
C -1.08 1.72 -1.01
C 0.58 -2.12 -1.82
N -1.65 2.45 -2.04
H 0.40 -3.59 0.42
H -0.58 0.04 -2.25
H 2.63 -2.53 -0.12
C -0.53 0.46 -1.25
H -0.46 -2.22 -2.13
H 0.55 -0.08 1.90
H 2.32 -1.22 1.03
C 0.08 -0.23 -0.21
H 1.05 -3.10 -1.89

## CC(C)(C)N1CC[C@@H]([N+](=O)[O-])CC1=O, C9H16N2O3

Harmonic vibrations (cm^-1): 40, 45, 56, 105, 160, 192, 236, 244, 260, 287, 298, 343, 348, 369, 390, 401, 438, 458, 471, 501, 573, 599, 650, 675, 711, 798, 817, 877, 904, 922, 942, 945, 964, 966, 1008, 1056, 1060, 1063, 1084, 1134, 1193, 1201, 1245, 1249, 1267, 1279, 1288, 1343, 1354, 1370, 1378, 1392, 1399, 1402, 1411, 1429, 1454, 1471, 1478, 1487, 1498, 1504, 1505, 1519, 1532, 1539, 1608, 1724, 3006, 3036, 3038, 3043, 3059, 3063, 3105, 3108, 3118, 3120, 3125, 3128, 3139, 3140, 3156, 3179
Zero-point energy: 160.8 kcal/mol
Entropy at 298.15 K (vibrations below 60 cm^-1 counted as 60): 483.3 J/(mol K)
Rotational constants (GHz): 1.268, 0.491, 0.458

30
CC(C)(C)N1CC[C@@H]([N+](=O)[O-])CC1=O C9H16N2O3
N 0.26 -0.07 -0.27
H 0.98 2.03 -1.89
H 1.64 -2.15 1.42
H -0.46 1.98 -2.90
H -0.61 2.43 -1.20
C 0.42 1.00 0.71
H 2.25 0.37 1.63
C -0.30 0.29 -1.61
H 0.94 1.83 0.24
H 0.04 -0.15 -3.68
C 0.66 -0.66 2.56
H -2.23 0.34 -2.58
C 1.23 0.59 1.92
C 0.15 -1.38 0.13
N -0.72 -0.33 3.05
O -1.67 -0.63 2.34
C 0.62 -1.76 1.53
H 1.21 -0.94 3.45
H -0.56 1.37 1.02
C -0.07 1.78 -1.90
H -2.02 -1.03 -1.48
H 1.49 -0.28 -2.68
H -0.00 -2.59 1.84
H 1.25 1.41 2.64
O -0.24 -2.28 -0.59
O -0.79 0.25 4.12
C -1.81 0.03 -1.63
H 0.25 -1.55 -2.63
C 0.41 -0.48 -2.72
H -2.30 0.59 -0.83

## CN(C)[C@@H]1CCC[C@H](Cc2ccccc2)C1, C15H23N

Harmonic vibrations (cm^-1): 25, 41, 50, 73, 125, 145, 146, 232, 254, 257, 266, 287, 314, 338, 363, 411, 416, 425, 449, 471, 496, 539, 563, 594, 629, 712, 760, 799, 824, 850, 858, 865, 886, 896, 925, 939, 958, 978, 987, 1004, 1019, 1041, 1050, 1065, 1072, 1081, 1090, 1110, 1121, 1125, 1140, 1164, 1171, 1178, 1194, 1198, 1224, 1235, 1249, 1294, 1297, 1303, 1309, 1321, 1335, 1354, 1357, 1366, 1380, 1384, 1388, 1397, 1418, 1444, 1472, 1484, 1486, 1488, 1490, 1494, 1496, 1503, 1508, 1513, 1525, 1533, 1632, 1654, 2950, 2953, 2989, 3000, 3007, 3012, 3019, 3024, 3028, 3061, 3066, 3071, 3074, 3076, 3078, 3090, 3114, 3129, 3164, 3168, 3184, 3194, 3206
Zero-point energy: 221.5 kcal/mol
Entropy at 298.15 K (vibrations below 60 cm^-1 counted as 60): 517.6 J/(mol K)
Rotational constants (GHz): 0.782, 0.317, 0.257

39
CN(C)[C@@H]1CCC[C@H](Cc2ccccc2)C1 C15H23N
C -1.35 -0.00 2.16
H 2.93 1.09 -2.35
H 2.28 1.91 1.83
H -0.53 -0.48 -0.36
H -4.29 1.71 2.14
C 1.08 0.33 -1.57
C 0.52 -0.22 -0.25
C -3.24 -1.50 1.93
H 0.65 -0.68 2.46
H -1.21 -1.01 -2.46
H -1.19 -2.13 2.00
H 1.29 -2.37 -3.57
H 3.81 1.92 -0.15
H 0.55 1.27 -1.78
H -3.63 -2.51 1.83
C -4.12 -0.42 1.97
H -0.87 0.51 -3.31
H -5.19 -0.58 1.89
H 2.72 0.28 1.35
C -2.24 1.07 2.20
H 1.06 -1.14 0.02
H -0.61 -1.04 -4.12
C -0.53 -0.51 -3.17
H 3.13 -0.22 -1.18
C 0.69 0.78 0.89
C -1.87 -1.29 2.03
C 2.55 0.69 -1.41
H 0.74 -2.47 -1.89
C 0.13 0.24 2.21
H 2.37 -1.89 -2.27
C 1.33 -1.88 -2.60
C 2.75 1.69 -0.27
C 2.16 1.16 1.04
N 0.86 -0.51 -2.74
H 2.25 2.63 -0.53
C -3.61 0.87 2.10
H -1.85 2.08 2.31
H 0.35 0.96 3.00
H 0.13 1.69 0.63